## Isomers, computed (gas phase, 298.15 K)

### C10H18F3NO (±0.2 kcal/mol)

{"isomer": "CN(C)CO[C@@H]1CCC[C@H](C(F)(F)F)C1", "enthalpy_above_the_lowest_of_these_kcal_per_mol": 5.1}
{"isomer": "CN(C)CO[C@@H]1CCC[C@@H](C(F)(F)F)C1", "enthalpy_above_the_lowest_of_these_kcal_per_mol": 0.0}

### C15H13NO (±0.3 kcal/mol)

{"isomer": "CC#C[C@@H]1CC[C@@H](c2ccc(C#N)cc2)C1=O", "enthalpy_above_the_lowest_of_these_kcal_per_mol": 0.6}
{"isomer": "CC#C[C@@H]1CC[C@H](c2ccc(C#N)cc2)C1=O", "enthalpy_above_the_lowest_of_these_kcal_per_mol": 0.0}

### C8H21N3OSi (±0.6 kcal/mol)

{"isomer": "CN1[C@H](N)NCC[C@@H]1[Si](C)(C)CO", "enthalpy_above_the_lowest_of_these_kcal_per_mol": 22.3}
{"isomer": "CN(C)[C@@H](N)C(=O)NC[Si](C)(C)C", "enthalpy_above_the_lowest_of_these_kcal_per_mol": 0.0}